## Bonds broken and formed (calculated, isolated molecules, 298.15 K, bond dissociation enthalpies in kcal/mol, ±0.6 kcal/mol)

CC(=O)c1ccc2cccc(C3CC3)c2c1 + [H][H] → C + O=Cc1ccc2cccc(C3CC3)c2c1
Broken: C-C in CC(=O)c1ccc2cccc(C3CC3)c2c1 84.8, H-H in [H][H] 104.1
Formed: C-H in C 104.7, C-H in O=Cc1ccc2cccc(C3CC3)c2c1 91.0
ΔH = 188.9 - 195.7 = -6.8 kcal/mol

CC(=O)c1ccc2ccccc2c1 + N → NC(=O)c1ccc2ccccc2c1 + C
Broken: C-C in CC(=O)c1ccc2ccccc2c1 84.8, N-H in N 107.2
Formed: C-N in NC(=O)c1ccc2ccccc2c1 97.6, C-H in C 104.7
ΔH = 192.0 - 202.3 = -10.3 kcal/mol